Computed conformers (gas phase, atoms numbered as in the SMILES, hydrogens last, from a machine-learned potential, ±0.4 kJ/mol)

Cc1scnc1CN

conformer	shape	ΔE (kJ/mol)
1	N5-C6-C7-N8 -89°; C6-C7-N8-H15 59°	0.0
2	N5-C6-C7-N8 -90°; C6-C7-N8-H15 -64°	6.4

CC(=O)Oc1oc(Cl)cc1-c1ccccc1

conformer	shape	ΔE (kJ/mol)
1	C1-C2-O4-C5 -179°; C2-O4-C5-O6 -84°; C9-C10-C11-C12 26°	0.0
2	C1-C2-O4-C5 -179°; C2-O4-C5-O6 -87°; C9-C10-C11-C12 28°	0.1
3	C1-C2-O4-C5 1°; C2-O4-C5-O6 -95°; C9-C10-C11-C12 -159°	9.0